## Bond lengths and angles of CO/C(CCCO)=N\C[SiH3] (calculated, gas phase, atoms numbered as in the SMILES, hydrogens last)

| bond | length (Å) |
| --- | --- |
| C1-O2 | 1.423 |
| O2-C3 | 1.359 |
| C3-C4 | 1.503 |
| C4-C5 | 1.535 |
| C5-C6 | 1.525 |
| C6-O7 | 1.412 |
| C3=N8 | 1.272 |
| N8-C9 | 1.456 |
| C9-Si10 | 1.881 |

| angle | value (degrees) |
| --- | --- |
| C1-O2-C3 | 119.3 |
| O2-C3-C4 | 120.5 |
| O2-C3-N8 | 120.1 |
| C4-C3-N8 | 119.2 |
| C3-C4-C5 | 112.6 |
| C4-C5-C6 | 112.2 |
| C5-C6-O7 | 112.5 |
| C3-N8-C9 | 118.8 |
| N8-C9-Si10 | 108.8 |